**Reaction enthalpies from bond strengths, calculated (gas phase, 298.15 K, bond dissociation enthalpies in kJ/mol, from a machine-learned potential, ±2 kJ/mol)**

CC(O)C(=O)OCCO + hydrogen fluoride, F -> CC(O)C(=O)F + ethylene glycol, OCCO: ΔH 43.8 kJ/mol
  broken: C-O in CC(O)C(=O)OCCO 421.9, F-H in hydrogen fluoride, F 570.3
  formed: C-F in CC(O)C(=O)F 506.8, O-H in ethylene glycol, OCCO 441.6

CC(O)C(=O)OCO + water, O -> CC(O)C(=O)OO + methanol, CO: ΔH 298.4 kJ/mol
  broken: O-C in CC(O)C(=O)OCO 397.9, O-H in water, O 496.4
  formed: O-O in CC(O)C(=O)OO 194.3, C-H in methanol, CO 401.6

CC(O)C(=O)OCS + hydrogen fluoride, F -> fluoromethane, CF + O=C(CO)OCS: ΔH 74.2 kJ/mol
  broken: C-C in CC(O)C(=O)OCS 318.4, F-H in hydrogen fluoride, F 570.3
  formed: C-F in fluoromethane, CF 461.5, C-H in O=C(CO)OCS 353.0

CC(O)C(=O)OCS(C)(=O)=O + chlorine, ClCl -> CS(=O)(=O)COC(=O)C(O)Cl + chloromethane, CCl: ΔH -76.5 kJ/mol
  broken: C-C in CC(O)C(=O)OCS(C)(=O)=O 318.0, Cl-Cl in chlorine, ClCl 242.0
  formed: C-Cl in CS(=O)(=O)COC(=O)C(O)Cl 286.8, C-Cl in chloromethane, CCl 349.7

CC(O)C(=O)OC[N+](=O)[O-] + chlorine, ClCl -> hydrogen chloride, Cl + CC(O)(Cl)C(=O)OC[N+](=O)[O-]: ΔH -130.5 kJ/mol
  broken: H-C in CC(O)C(=O)OC[N+](=O)[O-] 339.8, Cl-Cl in chlorine, ClCl 242.0
  formed: H-Cl in hydrogen chloride, Cl 431.1, C-Cl in CC(O)(Cl)C(=O)OC[N+](=O)[O-] 281.2

CCC(O)C(=O)OCBr + hydrogen sulfide, S -> methanethiol, CS + CC(O)C(=O)OCBr: ΔH 20.0 kJ/mol
  broken: C-C in CCC(O)C(=O)OCBr 382.1, S-H in hydrogen sulfide, S 380.5
  formed: C-S in methanethiol, CS 311.1, C-H in CC(O)C(=O)OCBr 431.5

CCC(O)C(=O)OCC#N + hydrogen fluoride, F -> CCC(O)F + N#CCOC=O: ΔH 37.1 kJ/mol
  broken: C-C in CCC(O)C(=O)OCC#N 386.4, F-H in hydrogen fluoride, F 570.3
  formed: C-F in CCC(O)F 498.9, C-H in N#CCOC=O 420.7

CCC(O)C(=O)OCC(=O)OC + water, O -> methanol, CO + COC(=O)COC(=O)C(C)O: ΔH 64.0 kJ/mol
  broken: C-C in CCC(O)C(=O)OCC(=O)OC 383.6, O-H in water, O 496.4
  formed: C-O in methanol, CO 384.1, C-H in COC(=O)COC(=O)C(C)O 431.9

CCC(O)C(=O)OCC(C)(C)C + water, O -> CCC(O)O + CC(C)(C)COC=O: ΔH 44.7 kJ/mol
  broken: C-C in CCC(O)C(=O)OCC(C)(C)C 381.9, O-H in water, O 496.4
  formed: C-O in CCC(O)O 420.2, C-H in CC(C)(C)COC=O 413.4